**Electron affinities of radicals, computed (isolated molecules, 298.15 K, from a machine-learned potential, ±0.5 kcal/mol)**

radical: anion, electron affinity (kcal/mol)
- [CH2]C(=O)OCC(=O)OOC(C)=O: [CH2-]C(=O)OCC(=O)OOC(C)=O, 50.7
- CC(=O)O[CH]C(=O)OOC(C)=O: CC(=O)O[CH-]C(=O)OOC(C)=O, 60.2
- [CH2]C(=O)OOC(=O)CB(O)O: [CH2-]C(=O)OOC(=O)CB(O)O, 63.3
- CC(=O)OOC(=O)CB([O])O: CC(=O)OOC(=O)CB([O-])O, 83.6